Reaction thermochemistry (computed, isolated molecules, 298.15 K, ±0.03 eV):

| reaction | type | ΔH (eV) |
| --- | --- | --- |
| O=C1CCC(S)CC1 + hydrogen cyanide, C#N ⇌ N#CC1(O)CCC(S)CC1 | addition of hydrogen cyanide to the carbonyl group | -0.544 |
| CN(C)Cc1ccccc1 + nitric acid, O[N+](=O)[O-] ⇌ CN(C)Cc1ccc([N+](=O)[O-])cc1 + water, O | nitration of the aromatic ring with nitric acid | -1.349 |
| CN(C)c1ccc(O)o1 + nitric acid, O[N+](=O)[O-] ⇌ CN(C)c1oc(O)cc1[N+](=O)[O-] + water, O | nitration of the aromatic ring with nitric acid | -1.198 |
| N#CCOCC1CC1 + methane, C ⇌ methylcyclopropane, CC1CC1 + COCC#N | exchange of groups with methane | 0.266 |
| COC(C)(C)C + chlorine, ClCl ⇌ CC(C)(C)OCCl + hydrogen chloride, Cl | chlorination of a saturated carbon | -1.392 |
| CC(=O)NCOC(=N)CC(N)=O + water, O ⇌ acetic acid, CC(=O)O + N=C(CC(N)=O)OCN | hydrolysis of the C(=O)-N bond | 0.260 |
| NCC=CC(=O)CCO + hydrogen, [H][H] ⇌ NCC=CC(O)CCO | hydrogenation of the C=O bond | -0.465 |
| C=C(C)COCC(C)(C)C + hydrogen chloride, Cl ⇌ CC(C)(C)COCC(C)(C)Cl | addition of hydrogen chloride to the C=C bond | -0.801 |
| COC(=O)c1csc(C(F)(F)F)n1 + chlorine, ClCl ⇌ COC(=O)c1nc(C(F)(F)F)sc1Cl + hydrogen chloride, Cl | chlorination of the aromatic ring | -0.954 |
| O=C1C=CC(=O)C(c2ccc(Cl)cc2)=C1 + water, O ⇌ O=C1C=CC(O)(O)C(c2ccc(Cl)cc2)=C1 | hydration of the carbonyl group | -0.035 |
| CC(=O)C(CCO)CCC(=O)O + methylamine, CN ⇌ CNC(=O)CCC(CCO)C(C)=O + water, O | condensation of the acid with methylamine | -0.284 |